Calculated forces (±0.9 kJ/mol/Å), one bond to hydrogen stretched or pressed. Atoms in the order of the SMILES, hydrogens last

| molecule | bond | relaxed length (Å) | length (Å) | force on H, away from its neighbour (kJ/mol/Å) | energy above the relaxed shape (kJ/mol) |
| --- | --- | --- | --- | --- | --- |
| Nc1ccc(/C=C\[C@H](O)c2ccc(Cl)cc2)cc1 | C16–H30 | 1.082 | 0.995 | 376.1 | 15.0 |